Calculated tautomers (isolated molecules, 298.15 K, ±1.7 kJ/mol)

| tautomer A | tautomer B | ΔH (A to B) (kJ/mol) | ΔG (A to B) (kJ/mol) | B at equilibrium (%) |
| --- | --- | --- | --- | --- |
| C=C(O)CC#CCOC | COCC#CCC(C)=O | -46.5 | -49.4 | >99 |
| COCC#CC=C(C)O | COCC#CCC(C)=O | -9.2 | -11.7 | >99 |
| C=CC1=NC=CC(=O)C1 | C=Cc1cc(O)ccn1 | -70.5 | -67.5 | >99 |
| C=Cc1cc(=O)cc[nH]1 | C=Cc1cc(O)ccn1 | -14.4 | -12.7 | >99 |
| C=C(O)c1nncs1 | CC(=O)c1nncs1 | -38.4 | -42.3 | >99 |
| CCCCC(C)=CO | CCCCC(C)C=O | -30.7 | -30.0 | >99 |
| C=CN(C)C=C(O)O | C=CN(C)CC(=O)O | -93.4 | -93.9 | >99 |
| COC1C(O)=NC1C=O | COC1C(=O)NC1C=O | -63.7 | -63.7 | >99 |
| COC1=C(O)NC1=CO | COC1C(=O)NC1C=O | -165.1 | -163.1 | >99 |
| COC1C(=CO)N=C1O | COC1C(=O)NC1C=O | -93.8 | -94.9 | >99 |
| COC1=C(O)NC1C=O | COC1C(=O)NC1C=O | -125.7 | -124.1 | >99 |
| C=C(O)c1cccnc1 | CC(=O)c1cccnc1 (3-acetylpyridine) | -50.1 | -51.7 | >99 |